## Effects of one substituent (calculated, isolated molecules, 298.15 K, machine-learned potential, ±2 kJ/mol)

### Bond dissociation enthalpy

| substituent | molecule | product | bond dissociation enthalpy (kJ/mol) |
| --- | --- | --- | --- |
| dimethylamino | CN(C)CNC(=O)NCO | CN(C)CNC(=O)N[CH]O + [H] | 393 |
| acetamido | CC(=O)NCNC(=O)NCO | CC(=O)NCNC(=O)N[CH]O + [H] | 397 |
| methyl | CCNC(=O)NCO | CCNC(=O)N[CH]O + [H] | 398 |
| carboxy | O=C(O)CNC(=O)NCO | O=C(O)CNC(=O)N[CH]O + [H] | 398 |
| vinyl | C=CCNC(=O)NCO | C=CCNC(=O)N[CH]O + [H] | 398 |
| carbamoyl | NC(=O)CNC(=O)NCO | NC(=O)CNC(=O)N[CH]O + [H] | 400 |
| trifluoromethyl | O=C(NCO)NCC(F)(F)F | O=C(N[CH]O)NCC(F)(F)F + [H] | 405 |
| phenyl | O=C(NCO)NCc1ccccc1 | O=C(N[CH]O)NCc1ccccc1 + [H] | 410 |

| substituent | molecule | product | bond dissociation enthalpy (kJ/mol) |
| --- | --- | --- | --- |
| phenyl | O=S(=O)(O)OCCCCc1ccccc1 | [CH2]CCOS(=O)(=O)O + [CH2]c1ccccc1 | 339 |
| cyano | N#CCCCCOS(=O)(=O)O | [CH2]C#N + [CH2]CCOS(=O)(=O)O | 366 |
| H | CCCCOS(=O)(=O)O | [CH3] + [CH2]CCOS(=O)(=O)O | 377 |
| acetyl | CC(=O)CCCCOS(=O)(=O)O | [CH2]C(C)=O + [CH2]CCOS(=O)(=O)O | 383 |
| bromo | O=S(=O)(O)OCCCCBr | [CH2]CCOS(=O)(=O)O + [CH2]Br | 384 |
| carbamoyl | NC(=O)CCCCOS(=O)(=O)O | [CH2]C(N)=O + [CH2]CCOS(=O)(=O)O | 393 |
| aminomethyl | NCCCCCOS(=O)(=O)O | [CH2]CN + [CH2]CCOS(=O)(=O)O | 399 |
| methylsulfonyl | CS(=O)(=O)CCCCOS(=O)(=O)O | [CH2]S(C)(=O)=O + [CH2]CCOS(=O)(=O)O | 416 |

### Loss of hydrogen from the alcohol

| substituent | molecule | product | reaction enthalpy (kJ/mol) |
| --- | --- | --- | --- |
| tert-butyl | CC(C)(C)CC(O)CC=[N+]=[N-] | CC(C)(C)CC(=O)CC=[N+]=[N-] + [H][H] | 60 |
| ethyl | CCCC(O)CC=[N+]=[N-] | CCCC(=O)CC=[N+]=[N-] + [H][H] | 64 |
| H | CC(O)CC=[N+]=[N-] | CC(=O)CC=[N+]=[N-] + [H][H] | 65 |
| fluoro | [N-]=[N+]=CCC(O)CF | [N-]=[N+]=CCC(=O)CF + [H][H] | 76 |
| trifluoromethyl | [N-]=[N+]=CCC(O)CC(F)(F)F | [N-]=[N+]=CCC(=O)CC(F)(F)F + [H][H] | 78 |
| carboxy | [N-]=[N+]=CCC(O)CC(=O)O | [N-]=[N+]=CCC(=O)CC(=O)O + [H][H] | 81 |